**Reaction energies (calculated, isolated molecules, 298.15 K, ±0.03 eV)**

{"reaction": "NC(=O)C1CCCC1c1ccccc1 + O[N+](=O)[O-] (nitric acid) ⇌ NC(=O)C1CCCC1c1cccc([N+](=O)[O-])c1 + O (water)", "type": "nitration of the aromatic ring with nitric acid", "heat_of_reaction_ev": -1.329, "gibbs_energy_of_reaction_ev": -1.293}
{"reaction": "CC(=O)CC(=O)NCCN + [H][H] (hydrogen) ⇌ CC(O)CC(=O)NCCN", "type": "hydrogenation of the C=O bond", "heat_of_reaction_ev": -0.712, "gibbs_energy_of_reaction_ev": -0.297}